Vibrations (computed, isolated molecules, harmonic):

**C=C[C@H]1CCCC[C@@H]1C(N)=O, C9H15NO**

Frequencies (harmonic, cm-1): 45, 67, 83, 142, 169, 257, 266, 288, 294, 325, 378, 401, 471, 504, 525, 569, 636, 679, 756, 797, 854, 863, 897, 912, 943, 973, 984, 1018, 1022, 1066, 1071, 1086, 1117, 1122, 1151, 1190, 1231, 1248, 1270, 1298, 1314, 1321, 1330, 1360, 1369, 1377, 1388, 1391, 1428, 1464, 1489, 1492, 1497, 1508, 1628, 1691, 1763, 3004, 3008, 3017, 3027, 3037, 3045, 3075, 3078, 3080, 3089, 3120, 3146, 3237, 3599, 3739
Zero-point energy: 6.266 eV
Entropy at 298.15 K (vibrations below 60 cm^-1 counted as 60): 435.5 J/(mol K)
Rotational constants (GHz): 1.435, 0.966, 0.675

**C=C[C@H]1CCCC[C@@H]1C=C, C10H16**

Frequencies (harmonic, cm-1): 68, 82, 85, 148, 221, 252, 298, 307, 368, 376, 433, 477, 508, 535, 663, 687, 796, 860, 863, 898, 918, 929, 931, 971, 988, 1009, 1018, 1019, 1065, 1067, 1082, 1115, 1141, 1175, 1204, 1229, 1264, 1268, 1306, 1312, 1320, 1324, 1331, 1368, 1370, 1379, 1389, 1389, 1463, 1463, 1488, 1490, 1495, 1506, 1692, 1693, 2996, 3004, 3014, 3017, 3020, 3024, 3074, 3075, 3076, 3081, 3126, 3128, 3142, 3142, 3232, 3232
Zero-point energy: 6.415 eV
Entropy at 298.15 K (vibrations below 60 cm^-1 counted as 60): 410.2 J/(mol K)
Rotational constants (GHz): 1.611, 1.168, 0.735

**C=C[C@H]1CCCC[C@H]1Cl, C8H13Cl**

Frequencies (harmonic, cm-1): 73, 109, 157, 204, 273, 291, 338, 377, 402, 481, 543, 580, 679, 707, 797, 852, 868, 917, 932, 940, 963, 1016, 1024, 1052, 1074, 1098, 1103, 1162, 1184, 1224, 1248, 1271, 1303, 1315, 1323, 1335, 1352, 1372, 1391, 1394, 1396, 1466, 1481, 1491, 1494, 1507, 1691, 3002, 3018, 3022, 3040, 3046, 3079, 3088, 3091, 3096, 3102, 3140, 3163, 3234
Zero-point energy: 5.292 eV
Entropy at 298.15 K (vibrations below 60 cm^-1 counted as 60): 389.2 J/(mol K)
Rotational constants (GHz): 1.738, 1.191, 0.869